# Proton affinities of COC1CCCCC1S(C)(=O)=O, calculated (gas phase, 298.15 K, ±0.02 eV)

| ion formed | atom | proton affinity (eV) |
| --- | --- | --- |
| C[OH+]C1CCCCC1S(C)(=O)=O | O | 9.139 |
| COC1CCCCC1S(C)(=O)=[OH+] | O | 9.007 |